# Enthalpies of isomers, computed (isolated molecules, 298.15 K)

## C12H17NO4S2 (±0.8 kcal/mol)

| isomer | ΔH relative to the lowest isomer listed (kcal/mol) |
| --- | --- |
| O=C(O)CS(=O)(=O)c1ccc(CC[C@H]2CCCN2)s1 | 0.0 |
| CC(=O)[C@H]1CCC[C@@H](Sc2ccco2)[C@@H]1S(N)(=O)=O | 2.6 |
| COc1cc(S(N)(=O)=O)c(C(C)C)c(C(C)=O)c1S | 8.0 |
| O=C(O)C1(/C=C/N2C[C@H](S)[C@H]3COCO[C@H]32)CSC1 | 21.4 |

## C6H9FO4S (±0.2 kcal/mol)

| isomer | ΔH relative to the lowest isomer listed (kcal/mol) |
| --- | --- |
| CS(=O)(=O)[C@H]1C(=O)OC[C@@H]1CF | 0.0 |
| CS(=O)(=O)[C@H]1C(=O)OC[C@H]1CF | 1.8 |

## C10H12BrNO (±0.6 kcal/mol)

| isomer | ΔH relative to the lowest isomer listed (kcal/mol) |
| --- | --- |
| NC(=O)CC[C@H](Br)c1ccccc1 | 0.0 |
| CCc1cc(Br)cc(NC(C)=O)c1 | 4.0 |
| CCCC(=O)Nc1cccc(Br)c1 | 6.5 |
| CC(=O)C[C@H](Br)Cc1ccncc1 | 18.1 |